# Conformers, calculated (gas phase, atoms numbered as in the SMILES, hydrogens last, machine-learned potential, ±0.004 eV)

## [N-]=[N+]=N/C=C\CN

| conformer | shape | ΔE (eV) |
| --- | --- | --- |
| 1 | N2-N3-C4-C5 179°; C4-C5-C6-N7 -126°; C5-C6-N7-H12 68° | 0.000 |
| 2 | N2-N3-C4-C5 -179°; C4-C5-C6-N7 -117°; C5-C6-N7-H12 -60° | 0.007 |
| 3 | N2-N3-C4-C5 179°; C4-C5-C6-N7 -131°; C5-C6-N7-H12 178° | 0.060 |
| 4 | N2-N3-C4-C5 179°; C4-C5-C6-N7 0°; C5-C6-N7-H12 58° | 0.082 |

## COc1cc(C)cc2nccnc12

| conformer | shape | ΔE (eV) |
| --- | --- | --- |
| 1 | C1-O2-C3-C4 0° | 0.000 |
| 2 | C1-O2-C3-C4 -116° | 0.079 |

## C/N=C(\CCc1ccccc1)NC(C)=O

| conformer | shape | ΔE (eV) |
| --- | --- | --- |
| 1 | N2-C3-C4-C5 -103°; C3-C4-C5-C6 63°; C4-C5-C6-C7 -88°; N2-C3-N12-C13 -172°; C3-N12-C13-C14 174° | 0.000 |
| 2 | N2-C3-C4-C5 -104°; C3-C4-C5-C6 64°; C4-C5-C6-C7 -89°; N2-C3-N12-C13 -170°; C3-N12-C13-C14 174° | 0.000 |
| 3 | N2-C3-C4-C5 -97°; C3-C4-C5-C6 -176°; C4-C5-C6-C7 -102°; N2-C3-N12-C13 179°; C3-N12-C13-C14 176° | 0.010 |
| 4 | N2-C3-C4-C5 78°; C3-C4-C5-C6 55°; C4-C5-C6-C7 74°; N2-C3-N12-C13 168°; C3-N12-C13-C14 172° | 0.033 |
| 5 | N2-C3-C4-C5 -85°; C3-C4-C5-C6 -56°; C4-C5-C6-C7 -75°; N2-C3-N12-C13 -162°; C3-N12-C13-C14 -180° | 0.064 |

## CC[C@]1([C@H](O)Sc2ncnc(C(N)=O)n2)CCNO1

| conformer | shape | ΔE (eV) |
| --- | --- | --- |
| 1 | C1-C2-C3-C4 -180°; C2-C3-C4-O5 -165°; C3-C4-O5-H26 -73°; C3-C4-S6-C7 80°; C4-S6-C7-N8 -170°; hydrogen bond O5-H···N15 1.87 Å | 0.000 |
| 2 | C1-C2-C3-C4 -171°; C2-C3-C4-O5 -169°; C3-C4-O5-H26 -76°; C3-C4-S6-C7 82°; C4-S6-C7-N8 -172°; hydrogen bond O5-H···N15 1.86 Å | 0.130 |
| 3 | C1-C2-C3-C4 54°; C2-C3-C4-O5 -176°; C3-C4-O5-H26 -40°; C3-C4-S6-C7 -154°; C4-S6-C7-N8 10° | 0.184 |
| 4 | C1-C2-C3-C4 178°; C2-C3-C4-O5 -176°; C3-C4-O5-H26 -82°; C3-C4-S6-C7 79°; C4-S6-C7-N8 19°; hydrogen bond O5-H···N8 1.83 Å | 0.221 |
| 5 | C1-C2-C3-C4 -178°; C2-C3-C4-O5 180°; C3-C4-O5-H26 -31°; C3-C4-S6-C7 -103°; C4-S6-C7-N8 4° | 0.245 |

## CC[C@]1([C@@H](O)Sc2ncnc(C(N)=O)n2)CCNO1

| conformer | shape | ΔE (eV) |
| --- | --- | --- |
| 1 | C1-C2-C3-C4 -172°; C2-C3-C4-O5 178°; C3-C4-O5-H26 -164°; C3-C4-S6-C7 178°; C4-S6-C7-N8 -175°; hydrogen bond O5-H···N15 2.03 Å; hydrogen bond N18-H···O5 2.24 Å | 0.000 |
| 2 | C1-C2-C3-C4 179°; C2-C3-C4-O5 -62°; C3-C4-O5-H26 -165°; C3-C4-S6-C7 176°; C4-S6-C7-N8 -175°; hydrogen bond O5-H···N15 2.04 Å | 0.070 |
| 3 | C1-C2-C3-C4 57°; C2-C3-C4-O5 -73°; C3-C4-O5-H26 -163°; C3-C4-S6-C7 174°; C4-S6-C7-N8 -175°; hydrogen bond O5-H···N15 2.04 Å | 0.138 |
| 4 | C1-C2-C3-C4 -53°; C2-C3-C4-O5 -173°; C3-C4-O5-H26 -167°; C3-C4-S6-C7 176°; C4-S6-C7-N8 5°; hydrogen bond O5-H···N8 2.08 Å | 0.197 |

## C=CC[C@H]1CC[C@H]1c1ccncc1

| conformer | shape | ΔE (eV) |
| --- | --- | --- |
| 1 | C1-C2-C3-C4 -117°; C2-C3-C4-C5 74°; C6-C7-C8-C9 -13° | 0.000 |
| 2 | C1-C2-C3-C4 122°; C2-C3-C4-C5 179°; C6-C7-C8-C9 -155° | 0.008 |
| 3 | C1-C2-C3-C4 -115°; C2-C3-C4-C5 70°; C6-C7-C8-C9 -164° | 0.014 |
| 4 | C1-C2-C3-C4 -3°; C2-C3-C4-C5 178°; C6-C7-C8-C9 -163° | 0.015 |
| 5 | C1-C2-C3-C4 -112°; C2-C3-C4-C5 -177°; C6-C7-C8-C9 -152° | 0.027 |